# Reaction enthalpies from bond strengths, computed (gas phase, 298.15 K, bond dissociation enthalpies in kJ/mol, from a machine-learned potential, ±1.8 kJ/mol)

C=CCOCN + hydrogen sulfide, S -> C=CCS + NCO: ΔH -17.6 kJ/mol
  broken: C-O in C=CCOCN 292.8, S-H in hydrogen sulfide, S 380.5
  formed: C-S in C=CCS 252.7, O-H in NCO 438.2